# Geometry (computed, gas phase, Å, at the energy minimum)

44
C19H21F3O
H -0.5622 5.8642 2.9305
C 0.9246 -2.9017 -3.5280
C 0.3259 2.1532 2.1905
H 0.4827 -3.6029 -4.2369
C 0.7841 -3.4410 -2.1169
H 1.0626 -1.7443 1.5585
H 1.6088 0.5478 1.5417
C 0.9496 4.4936 2.2160
F 0.5714 1.5193 -1.5766
H -0.8246 -1.6403 -3.5335
H -2.2936 -0.6335 2.8472
O 1.3183 -2.5338 -1.1645
C 0.6256 0.7927 1.9273
C -1.2539 3.8499 2.9621
C 0.2567 -1.5361 -3.6359
H -2.8635 1.7054 3.3261
H -1.4412 -1.7929 -1.3554
C -0.3236 4.8299 2.7268
H -0.1567 -2.2599 2.7043
C -0.8608 -2.1835 0.6785
H -1.9047 -2.1997 0.9989
C -1.8885 1.4516 2.9304
H -0.5715 -3.2172 0.4853
H 0.4462 -1.0873 -4.6106
C 0.7976 -0.6289 -2.5327
C -0.9530 2.4916 2.6989
C -0.2918 -0.2042 2.1471
C -0.7691 -1.3679 -0.6083
F -1.1314 0.7610 -2.6587
H -2.2311 4.1023 3.3528
H -0.2683 -3.6517 -1.8952
H 1.8689 -0.4878 -2.6961
F 0.6262 1.3858 -3.7275
C 0.0085 -1.6415 1.8192
H 1.9865 -2.8129 -3.7661
C 0.6576 -1.2714 -1.1427
H -1.1240 -0.3536 -0.4194
H 1.2435 -0.6796 -0.4416
C 0.2080 0.7578 -2.6176
C -1.5672 0.1479 2.6622
H 1.6742 5.2739 2.0308
H 1.3460 -4.3634 -1.9876
C 1.2667 3.1853 1.9548
H 2.2405 2.9236 1.5618
SMILES: FC(F)(F)[C@@H]1CCCO[C@@H]1CCCc1ccc2ccccc2c1

22
C7H11F3O
C 0.1452 1.0388 0.2094
F 0.2748 3.2040 -0.7317
H 1.7956 -0.7477 -0.7314
C 0.0223 0.3832 -1.1700
H 1.1328 -1.0757 -2.3101
C 0.1391 -2.1428 -0.7657
C 0.8570 -0.8932 -1.2705
H -0.5068 -2.5401 -1.5470
F -1.6810 2.5010 -0.1660
F -0.2576 3.0718 1.3477
H 0.3702 1.0940 -1.9185
H -0.2908 0.7416 2.2948
H 1.2095 1.1464 0.4398
H -0.5679 -1.6298 2.3198
H -1.0260 0.1699 -1.3850
C -0.5345 0.2709 1.3411
H -1.6175 0.3225 1.2172
C -0.3834 2.4543 0.1642
C -0.1575 -1.1998 1.4067
H 0.8744 -2.9145 -0.5119
O -0.7267 -1.9188 0.3295
H 0.9289 -1.3360 1.4376
SMILES: FC(F)(F)[C@@H]1CCCOCC1

28
C11H11F3N2O
C 0.6957 0.6571 -0.4593
C 1.9838 -0.0300 -0.2559
C 2.3603 -0.5225 0.9940
H 0.4966 0.9938 -1.4765
H 4.5057 -0.8573 -2.1274
N 2.7391 -0.1508 -1.3546
F -3.6342 -0.8725 2.0310
H -3.4355 1.1666 0.6582
N -0.1132 0.8361 0.5034
C 3.5802 -1.1679 1.1073
C -2.6380 -0.2446 -0.7664
H -1.4026 2.3929 0.8380
H -3.6172 -0.6882 -0.9237
H -1.6872 0.4451 -2.6134
F -1.5503 -1.2730 1.7046
C -2.5460 0.5486 0.5322
H 5.3349 -1.7925 0.0146
C -1.3716 1.4891 0.2319
F -2.1456 0.4554 2.8486
O -1.5942 1.8657 -1.1099
C -2.3059 0.8283 -1.8026
C 3.9126 -0.7735 -1.2262
H -1.8905 -1.0359 -0.7670
H -3.2043 1.2750 -2.2269
C 4.3765 -1.2961 -0.0258
H 3.9051 -1.5660 2.0579
C -2.4476 -0.2903 1.7803
H 1.6935 -0.3924 1.8334
SMILES: FC(F)(F)[C@@H]1CCO[C@@H]1/N=C/c1ccccn1

20
C6H9F3O2
O 1.6917 0.7136 -0.1689
H 0.6557 -0.4602 -1.5359
H 1.8574 -1.2723 -0.5154
H -0.1750 1.8548 1.2100
H 1.4813 1.8481 -1.8847
C 1.0790 -0.5127 -0.5311
F -1.3742 -2.6122 1.2552
C -0.8311 1.5658 0.3852
O -0.2209 1.8596 -0.8656
H -1.7358 2.1686 0.4354
H -1.8298 -0.0758 1.3306
H 0.4779 -0.7815 1.4835
F 0.5781 -3.1328 0.5147
F -0.9642 -2.5206 -0.8583
H -1.8058 -0.1325 -0.4275
C 1.1750 1.8314 -0.8370
C -1.2033 0.0935 0.4540
C 0.0010 -0.8445 0.5030
C -0.4425 -2.2797 0.3534
H 1.5854 2.6894 -0.3005
SMILES: FC(F)(F)[C@@H]1CCOCOC1

20
C7H7F3N2S
C -1.1775 -1.0728 -0.3411
N -1.7394 -1.6787 -1.4094
F 2.4938 1.7491 0.4694
H -0.1874 -0.6558 3.0694
C -0.4585 -0.0004 -0.8283
H -2.3142 -2.5004 -1.4157
N -1.4369 -1.0711 -2.5770
F 2.0730 1.1337 -1.5500
C -0.0102 0.8107 1.4997
S -1.4005 -1.5926 1.3032
H -0.2614 0.5974 -2.9825
H 0.9064 -1.1440 1.7716
C -0.0264 -0.6321 1.9934
C 0.3116 0.9702 0.0078
F 2.3014 -0.3434 0.0008
H 0.0589 1.9923 -0.2829
H -0.9902 1.2522 1.6806
C -0.6590 -0.0579 -2.2264
H 0.7156 1.3753 2.0850
C 1.8011 0.8683 -0.2675
SMILES: FC(F)(F)[C@@H]1CCSc2[nH]ncc21

31
C15H13F3
C 0.0996 -2.1953 -0.4447
C 1.7280 -0.5161 0.2267
C -0.5789 0.1192 -0.0915
C 1.4353 -1.8550 -0.1134
C -2.3348 3.5022 0.4276
C -0.8827 -1.1811 -0.4218
H 2.7498 -0.2579 0.4822
C 2.1064 -4.1556 -0.4629
C -1.6679 1.1659 -0.1390
F -2.4202 3.8877 -0.8535
H 2.8695 -4.9210 -0.4708
C -0.2056 -3.5368 -0.7889
H 2.1024 2.1215 0.2617
H 3.4469 -2.6021 0.1256
H 0.1111 3.0058 -0.8747
C -1.2977 2.4271 0.6325
H -1.2981 2.2204 1.7063
H 0.5333 -5.5143 -1.0612
F -2.0602 4.5983 1.1476
C 0.7743 -4.4942 -0.7977
H -1.2260 -3.7908 -1.0449
C 1.1188 1.8687 0.6582
H 0.3183 3.8702 0.6458
C 0.7592 0.4605 0.2461
H -2.5977 0.7430 0.2402
C 2.4293 -2.8662 -0.1307
F -3.5562 3.0902 0.7947
H -1.9036 -1.4416 -0.6779
C 0.0901 2.8974 0.2120
H 1.2038 1.9070 1.7482
H -1.8466 1.4430 -1.1816
SMILES: FC(F)(F)[C@@H]1CCc2cc3ccccc3cc2C1